Conformers (computed, isolated molecules, atoms numbered as in the SMILES, hydrogens last, ±0.4 kJ/mol):

**CC[C@@H]1COC(=O)[C@@H]1COC**

conformer: shape, relative energy (kJ/mol)
1: C1-C2-C3-C4 -171°; C6-C8-C9-O10 -58°; C8-C9-O10-C11 172°, 0.00
2: C1-C2-C3-C4 -62°; C6-C8-C9-O10 -59°; C8-C9-O10-C11 172°, 0.01
3: C1-C2-C3-C4 -168°; C6-C8-C9-O10 168°; C8-C9-O10-C11 -178°, 6.01
4: C1-C2-C3-C4 -70°; C6-C8-C9-O10 -177°; C8-C9-O10-C11 -77°, 6.79
5: C1-C2-C3-C4 -168°; C6-C8-C9-O10 172°; C8-C9-O10-C11 -80°, 9.84

**CC[C@@H]1COC(=O)[C@H]1COC**

1: C1-C2-C3-C4 -62°; C6-C8-C9-O10 -178°; C8-C9-O10-C11 179°, 0.00
2: C1-C2-C3-C4 -63°; C6-C8-C9-O10 68°; C8-C9-O10-C11 -170°, 0.20
3: C1-C2-C3-C4 -175°; C6-C8-C9-O10 64°; C8-C9-O10-C11 -174°, 1.52
4: C1-C2-C3-C4 -71°; C6-C8-C9-O10 63°; C8-C9-O10-C11 -174°, 2.00
5: C1-C2-C3-C4 -176°; C6-C8-C9-O10 70°; C8-C9-O10-C11 -169°, 2.18

**CC[C@@H]1COC(=O)[C@@H]1N**

1: C1-C2-C3-C4 -70°; C6-C8-N9-H19 66°, 0.00
2: C1-C2-C3-C4 53°; C6-C8-N9-H19 59°, 1.98
3: C1-C2-C3-C4 -177°; C6-C8-N9-H19 57°, 2.86
4: C1-C2-C3-C4 -64°; C6-C8-N9-H19 57°, 3.88
5: C1-C2-C3-C4 -162°; C6-C8-N9-H19 61°, 5.71

**CC[C@@H]1COC(=O)[C@H]1N**

1: C1-C2-C3-C4 -64°; C6-C8-N9-H19 -61°, 0.00
2: C1-C2-C3-C4 -175°; C6-C8-N9-H19 -52°, 1.87
3: C1-C2-C3-C4 64°; C6-C8-N9-H19 -33°, 6.79
4: C1-C2-C3-C4 -72°; C6-C8-N9-H19 -58°, 8.03
5: C1-C2-C3-C4 -175°; C6-C8-N9-H19 -175°, 8.20